**Bonds broken and formed (calculated, isolated molecules, 298.15 K, bond dissociation enthalpies in kcal/mol, ±0.5 kcal/mol)**

O=C1OC(F)CC1F + N (ammonia) → NF + O=C1CCC(F)O1
Broken: F-C in O=C1OC(F)CC1F 102.9, N-H in N (ammonia) 107.2
Formed: F-N in NF 69.7, C-H in O=C1CCC(F)O1 95.9
ΔH = 210.1 - 165.6 = 44.5 kcal/mol